## Calculated conformers (isolated molecules, atoms numbered as in the SMILES, hydrogens last, from a machine-learned potential, ±0.004 eV)

### CC(=O)OCC(=O)OC(=O)CCO

conformer	shape	relative energy (eV)
1	C1-C2-O4-C5 -177°; C2-O4-C5-C6 67°; O4-C5-C6-O7 30°; C5-C6-O8-C9 -23°; C6-O8-C9-O10 -32°; hydrogen bond O13-H···O3 1.99 Å	0.000
2	C1-C2-O4-C5 176°; C2-O4-C5-C6 -69°; O4-C5-C6-O7 -12°; C5-C6-O8-C9 -175°; C6-O8-C9-O10 -115°; hydrogen bond O13-H···O10 2.23 Å	0.044
3	C1-C2-O4-C5 177°; C2-O4-C5-C6 -68°; O4-C5-C6-O7 -15°; C5-C6-O8-C9 -165°; C6-O8-C9-O10 -148°; hydrogen bond O13-H···O10 2.29 Å	0.052
4	C1-C2-O4-C5 -175°; C2-O4-C5-C6 72°; O4-C5-C6-O7 7°; C5-C6-O8-C9 -153°; C6-O8-C9-O10 30°; hydrogen bond O13-H···O10 2.27 Å	0.058
5	C1-C2-O4-C5 -179°; C2-O4-C5-C6 -69°; O4-C5-C6-O7 160°; C5-C6-O8-C9 -58°; C6-O8-C9-O10 -11°; hydrogen bond O13-H···O10 2.20 Å	0.079

### C1CC[C@]23CC[C@H]2NCS[C@@H]3C1

conformer	shape	relative energy (eV)
1	differs in other angles	0.000
2	differs in other angles	0.162
3	differs in other angles	0.197
4	differs in other angles	0.327

### C1CC[C@]23CC[C@@H]2NCS[C@@H]3C1

conformer	shape	relative energy (eV)
1	C5 on C4 axial; C7 on C4 equatorial; S10 on C11 axial; C3 on C4 axial; C5 on C4 equatorial; C6 on C7 equatorial; C12 on C11 equatorial	0.000
2	C5 on C4 axial; C7 on C4 equatorial; S10 on C11 axial; C3 on C4 axial; C5 on C4 equatorial; C6 on C7 equatorial; C12 on C11 equatorial	0.144